Reaction thermochemistry (computed, gas phase, 298.15 K, ±0.02 eV)

reaction                                                                                 type                                ΔH (eV)  ΔG (eV)
O=C(NCS)NCBr + O (water) -> NCBr + O=C(O)NCS                                             hydrolysis of the C(=O)-N bond      0.023    -0.059
O=C(NCS)NCBr + O (water) -> NCS + O=C(O)NCBr                                             hydrolysis of the C(=O)-N bond      0.176    0.085
O=C(NCS)NCC(F)(F)F + ClCl (chlorine) -> O=C(NCC(F)(F)F)NC(S)Cl + Cl (hydrogen chloride)  chlorination of a saturated carbon  -1.144   -1.125
O=C(NCS)NCC(F)(F)F + ClCl (chlorine) -> O=C(NCS)NC(Cl)C(F)(F)F + Cl (hydrogen chloride)  chlorination of a saturated carbon  -1.160   -1.125
O=C(NCS)NCCl + O (water) -> NCS + O=C(O)NCCl                                             hydrolysis of the C(=O)-N bond      0.165    0.077
O=C(NCS)NCCl + O (water) -> NCCl + O=C(O)NCS                                             hydrolysis of the C(=O)-N bond      0.016    -0.061